Calculated enthalpies of homolysis (isolated molecules, 298.15 K, ±2 kJ/mol)

CC(=O)NCC=NCC(C)(C)C

bond	radicals formed	enthalpy of homolysis (kJ/mol)
C-C	[CH2]N=CCNC(C)=O + tert-butyl radical (C[C](C)C)	323
C-H	CC(=O)N[CH]C=NCC(C)(C)C + hydrogen atom ([H])	333
C-N	CC(=O)NCC=[N] + [CH2]C(C)(C)C	333
C-C	[CH2]NC(C)=O + [CH]=NCC(C)(C)C	359
C-N	CC([NH])=O + [CH2]C=NCC(C)(C)C	361
C-H	CC(=O)NCC=N[CH]C(C)(C)C + hydrogen atom ([H])	369
C-C	C[C](C)CN=CCNC(C)=O + methyl radical ([CH3])	371
C-C	methyl radical ([CH3]) + CC(C)(C)CN=CCN[C]=O	371
C-N	acetyl radical (C[C]=O) + CC(C)(C)CN=CC[NH]	410
C-H	[CH2]C(=O)NCC=NCC(C)(C)C + hydrogen atom ([H])	412
C-H	CC(=O)NC[C]=NCC(C)(C)C + hydrogen atom ([H])	413
C-H	[CH2]C(C)(C)CN=CCNC(C)=O + hydrogen atom ([H])	429
N-H	CC(=O)[N]CC=NCC(C)(C)C + hydrogen atom ([H])	473

COCC=CC(=O)CC(C)C

bond	radicals formed	enthalpy of homolysis (kJ/mol)
C-O	methoxy radical (C[O]) + [CH2]C=CC(=O)CC(C)C	285
C-H	CO[CH]C=CC(=O)CC(C)C + hydrogen atom ([H])	321
C-C	[CH2]C(=O)C=CCOC + isopropyl radical (C[CH]C)	343
C-C	COCC=C[C]=O + [CH2]C(C)C	351
C-O	methyl radical ([CH3]) + CC(C)CC(=O)C=CC[O]	352
C-C	C[CH]CC(=O)C=CCOC + methyl radical ([CH3])	370
C-H	COCC=CC(=O)[CH]C(C)C + hydrogen atom ([H])	386
C-H	[CH2]OCC=CC(=O)CC(C)C + hydrogen atom ([H])	405
C-H	COCC=CC(=O)C[C](C)C + hydrogen atom ([H])	405
C-C	[CH]=CCOC + CC(C)C[C]=O	406
C-C	[CH2]OC + [CH]=CC(=O)CC(C)C	409
C-H	[CH2]C(C)CC(=O)C=CCOC + hydrogen atom ([H])	425
C-H	COC[C]=CC(=O)CC(C)C + hydrogen atom ([H])	458
C-H	COCC=[C]C(=O)CC(C)C + hydrogen atom ([H])	460

CC(=O)Oc1cccnc1C=O

bond	radicals formed	enthalpy of homolysis (kJ/mol)
C-O	acetyl radical (C[C]=O) + [O]c1cccnc1C=O	343
C-H	CC(=O)Oc1cccnc1[C]=O + hydrogen atom ([H])	391
C-C	CC(=O)Oc1[c]nccc1 + formyl radical ([CH]=O)	394
C-C	methyl radical ([CH3]) + O=[C]Oc1cccnc1C=O	405
C-H	[CH2]C(=O)Oc1cccnc1C=O + hydrogen atom ([H])	416
C-O	CC([O])=O + O=Cc1[c]cccn1	422
C-H	CC(=O)Oc1cc[c]nc1C=O + hydrogen atom ([H])	455
C-H	CC(=O)Oc1c[c]cnc1C=O + hydrogen atom ([H])	475
C-H	CC(=O)Oc1[c]ccnc1C=O + hydrogen atom ([H])	480

Cn1nnc2c1OC2

bond	radicals formed	enthalpy of homolysis (kJ/mol)
C-N	methyl radical ([CH3]) + C1OC2=C1N=N[N]2	322
C-H	[CH2]n1nnc2c1OC2 + hydrogen atom ([H])	400
C-H	Cn1nnc2c1O[CH]2 + hydrogen atom ([H])	418

O=C(CCO)Nc1cccc(Cl)c1

bond	radicals formed	enthalpy of homolysis (kJ/mol)
C-N	O=[C]CCO + [NH]c1cccc(Cl)c1	356
C-C	[CH2]C(=O)Nc1cccc(Cl)c1 + [CH2]O	357
C-C	O=[C]Nc1cccc(Cl)c1 + [CH2]CO	378
C-H	O=C(C[CH]O)Nc1cccc(Cl)c1 + hydrogen atom ([H])	395
C-H	O=C([CH]CO)Nc1cccc(Cl)c1 + hydrogen atom ([H])	400
C-O	[CH2]CC(=O)Nc1cccc(Cl)c1 + hydroxyl radical ([OH])	403
C-Cl	O=C(CCO)Nc1c[c]ccc1 + chlorine atom ([Cl])	405
N-H	O=C(CCO)[N]c1cccc(Cl)c1 + hydrogen atom ([H])	407
O-H	[O]CCC(=O)Nc1cccc(Cl)c1 + hydrogen atom ([H])	446
C-N	[NH]C(=O)CCO + Clc1c[c]ccc1	464
C-H	O=C(CCO)Nc1c[c]cc(Cl)c1 + hydrogen atom ([H])	473
C-H	O=C(CCO)Nc1[c]ccc(Cl)c1 + hydrogen atom ([H])	476
C-H	O=C(CCO)Nc1[c]c(Cl)ccc1 + hydrogen atom ([H])	481
C-H	O=C(CCO)Nc1cc[c]c(Cl)c1 + hydrogen atom ([H])	482

OCCOc1ncn[nH]1

bond	radicals formed	enthalpy of homolysis (kJ/mol)
C-O	[CH2]CO + [O]c1ncn[nH]1	285
C-C	[CH2]O + [CH2]Oc1ncn[nH]1	372
C-H	O[CH]COc1ncn[nH]1 + hydrogen atom ([H])	379
C-O	hydroxyl radical ([OH]) + [CH2]COc1ncn[nH]1	405
C-H	OC[CH]Oc1ncn[nH]1 + hydrogen atom ([H])	418
N-H	OCCOC1=NC=N[N]1 + hydrogen atom ([H])	421
O-H	[O]CCOc1ncn[nH]1 + hydrogen atom ([H])	451
C-O	[O]CCO + [c]1ncn[nH]1	470
C-H	OCCOc1n[c]n[nH]1 + hydrogen atom ([H])	498

C#Cc1ccc(Cc2ccccc2)s1

bond	radicals formed	enthalpy of homolysis (kJ/mol)
C-H	C#Cc1ccc([CH]c2ccccc2)s1 + hydrogen atom ([H])	333
C-C	C#Cc1ccc([CH2])s1 + phenyl radical ([c]1ccccc1)	362
C-C	C#Cc1cc[c]s1 + benzyl radical ([CH2]c1ccccc1)	400
C-H	C#Cc1ccc(Cc2c[c]ccc2)s1 + hydrogen atom ([H])	471
C-H	C#Cc1ccc(Cc2[c]cccc2)s1 + hydrogen atom ([H])	472
C-H	C#Cc1ccc(Cc2cc[c]cc2)s1 + hydrogen atom ([H])	473
C-H	C#Cc1c[c]c(Cc2ccccc2)s1 + hydrogen atom ([H])	484
C-H	C#Cc1[c]cc(Cc2ccccc2)s1 + hydrogen atom ([H])	486
C-H	[C]#Cc1ccc(Cc2ccccc2)s1 + hydrogen atom ([H])	523
C-C	[C]#C + [c]1ccc(Cc2ccccc2)s1	604